# Enthalpies of isomers, calculated (isolated molecules, 298.15 K)

## C13H21N7O (±4 kJ/mol)

| isomer | enthalpy above the lowest of these (kJ/mol) |
| --- | --- |
| c1[nH]nnc1/N=N/[C@H]1N[C@@H]2CCN[C@@H]2[C@@H]2CCCCO[C@H]21 | 127 |
| ONc1ncnc(/N=N/[C@]23CCCCCC[C@@H]2NCC3)n1 | 119 |
| N#C[C@H]1CCN[C@@H](CCc2c(CN)nnc(O)c2NN)C1 | 16 |
| C[C@H]1C[C@](C)(N(C)C/C=N\c2cnc(C(N)=O)nn2)CN1 | 0 |

## C12H13NO3 (±3 kJ/mol)

| isomer | enthalpy above the lowest of these (kJ/mol) |
| --- | --- |
| O=[N+]([O-])c1ccc(/C=C/C=C/CCO)cc1 | 396 |
| O=C(/C=C/CCc1ccccc1)C[N+](=O)[O-] | 364 |
| CC(C)(C)c1cc2ccc([N+](=O)[O-])cc2o1 | 287 |
| COC(=O)C[C@](O)(C#N)c1ccc(C)cc1 | 53 |
| C=CCNC(=O)c1cccc(C(=O)OC)c1 | 45 |
| C[C@H](CO)OC(=O)Cc1ccc(C#N)cc1 | 44 |
| C=Cc1cccc(C(=O)OCNC(C)=O)c1 | 10 |
| CC(=O)OC/C=C\c1cccc(C(N)=O)c1 | 0 |

## C7H11NO2 (±0.8 kJ/mol)

| isomer | enthalpy above the lowest of these (kJ/mol) |
| --- | --- |
| C=C[C@H]1NC(=O)[C@H]1COC | 2 |
| C=C[C@H]1NC(=O)[C@@H]1COC | 0 |

## C17H29NO (±1.2 kJ/mol)

| isomer | enthalpy above the lowest of these (kJ/mol) |
| --- | --- |
| O[C@H]([C@H]1CC[C@H]2C[C@H]21)[C@@H]1CCC[C@@H]2CCCC[C@H]2N1 | 24 |
| O[C@H]([C@H]1CC[C@H]2C[C@H]21)[C@H]1CCC[C@@H]2CCCC[C@H]2N1 | 0 |

## C10H14N4O3S2 (±1.2 kJ/mol)

| isomer | enthalpy above the lowest of these (kJ/mol) |
| --- | --- |
| C#Cc1noc(NC[C@H]([C@H]2CCCS2)S(N)(=O)=O)n1 | 16 |
| C#Cc1noc(NC[C@H]([C@@H]2CCCS2)S(N)(=O)=O)n1 | 0 |

## C13H16N2O2 (±1.1 kJ/mol)

| isomer | enthalpy above the lowest of these (kJ/mol) |
| --- | --- |
| C=C[C@H](N/C=C/OC(C)=O)c1ccc(N)cc1 | 11 |
| C=C[C@H](N/C=C\OC(C)=O)c1ccc(N)cc1 | 0 |

## C5H9BrOS (±1.5 kJ/mol)

| isomer | enthalpy above the lowest of these (kJ/mol) |
| --- | --- |
| Br[C@H]1COCCSC1 | 71 |
| CS[C@H]1C[C@H](Br)CO1 | 50 |
| CS[C@H]1CO[C@H](Br)C1 | 46 |
| CSC[C@H](Br)CC=O | 41 |
| S[C@H]1CCC[C@H](Br)O1 | 19 |
| CC(=O)C[C@H](Br)CS | 0 |

## C7H12N4O7S (±1.2 kJ/mol)

| isomer | enthalpy above the lowest of these (kJ/mol) |
| --- | --- |
| NS(=O)(=O)[C@H]1[C@H](/C=N/O)C[C@@H]([N+](=O)[O-])C[C@H]1[N+](=O)[O-] | 9 |
| NS(=O)(=O)[C@H]1[C@@H](/C=N/O)C[C@H]([N+](=O)[O-])C[C@H]1[N+](=O)[O-] | 3 |
| NS(=O)(=O)[C@H]1[C@H](/C=N/O)C[C@H]([N+](=O)[O-])C[C@H]1[N+](=O)[O-] | 2 |
| NS(=O)(=O)[C@H]1[C@@H](/C=N/O)C[C@H]([N+](=O)[O-])C[C@@H]1[N+](=O)[O-] | 0 |